Computed conformers of CO[C@@]1(OC(=O)[C@H]2CCc3cnccc3NC2)CCC[C@](C)(O)N1 (isolated molecules, atoms numbered as in the SMILES, hydrogens last, ±0.1 kcal/mol):

conformer,shape,ΔE (kcal/mol)
1,C1-O2-C3-O4 -59°; O2-C3-O4-C5 -76°; C3-O4-C5-O6 2°; O4-C5-C7-C8 21°; C20-C21-O23-H48 -177°; O2 on C3 equatorial; O4 on C3 axial; C22 on C21 equatorial; O23 on C21 axial; hydrogen bond N24-H···O6 2.24 Å,0.00
2,C1-O2-C3-O4 -58°; O2-C3-O4-C5 -67°; C3-O4-C5-O6 3°; O4-C5-C7-C8 80°; C20-C21-O23-H48 -163°; hydrogen bond N24-H···O6 2.24 Å,3.96
3,C1-O2-C3-O4 87°; O2-C3-O4-C5 -92°; C3-O4-C5-O6 11°; O4-C5-C7-C8 73°; C20-C21-O23-H48 64°; hydrogen bond N24-H···O6 2.00 Å,4.94
4,C1-O2-C3-O4 -61°; O2-C3-O4-C5 89°; C3-O4-C5-O6 -1°; O4-C5-C7-C8 38°; C20-C21-O23-H48 -68°; O2 on C3 axial; O4 on C3 equatorial; C22 on C21 axial; O23 on C21 equatorial,5.34
5,C1-O2-C3-O4 -58°; O2-C3-O4-C5 -68°; C3-O4-C5-O6 5°; O4-C5-C7-C8 30°; C20-C21-O23-H48 58°; hydrogen bond N24-H···O6 2.23 Å,7.11